Bond dissociation enthalpy by substituent (computed, gas phase, 298.15 K, ±0.5 kcal/mol)

{"substituent": "ethyl", "molecule": "CCCC(=O)Nc1cccc(Br)c1", "product": "CCCC(=O)Nc1[c]c(Br)ccc1 + [H]", "bond_dissociation_enthalpy_kcal_per_mol": 114.3}
{"substituent": "carbamoyl", "molecule": "NC(=O)CC(=O)Nc1cccc(Br)c1", "product": "NC(=O)CC(=O)Nc1[c]c(Br)ccc1 + [H]", "bond_dissociation_enthalpy_kcal_per_mol": 114.3}
{"substituent": "vinyl", "molecule": "C=CCC(=O)Nc1cccc(Br)c1", "product": "C=CCC(=O)Nc1[c]c(Br)ccc1 + [H]", "bond_dissociation_enthalpy_kcal_per_mol": 114.4}
{"substituent": "amino", "molecule": "NCC(=O)Nc1cccc(Br)c1", "product": "NCC(=O)Nc1[c]c(Br)ccc1 + [H]", "bond_dissociation_enthalpy_kcal_per_mol": 114.5}
{"substituent": "methoxy", "molecule": "COCC(=O)Nc1cccc(Br)c1", "product": "COCC(=O)Nc1[c]c(Br)ccc1 + [H]", "bond_dissociation_enthalpy_kcal_per_mol": 114.5}
{"substituent": "hydroxy", "molecule": "O=C(CO)Nc1cccc(Br)c1", "product": "O=C(CO)Nc1[c]c(Br)ccc1 + [H]", "bond_dissociation_enthalpy_kcal_per_mol": 114.6}
{"substituent": "mercapto", "molecule": "O=C(CS)Nc1cccc(Br)c1", "product": "O=C(CS)Nc1[c]c(Br)ccc1 + [H]", "bond_dissociation_enthalpy_kcal_per_mol": 114.6}
{"substituent": "chloro", "molecule": "O=C(CCl)Nc1cccc(Br)c1", "product": "O=C(CCl)Nc1[c]c(Br)ccc1 + [H]", "bond_dissociation_enthalpy_kcal_per_mol": 114.6}

{"substituent": "formyl", "molecule": "O=CCCCP(=O)(O)O", "product": "O=C[CH]CCP(=O)(O)O + [H]", "bond_dissociation_enthalpy_kcal_per_mol": 92.2}
{"substituent": "cyano", "molecule": "N#CCCCP(=O)(O)O", "product": "N#C[CH]CCP(=O)(O)O + [H]", "bond_dissociation_enthalpy_kcal_per_mol": 93.2}
{"substituent": "amino", "molecule": "NCCCP(=O)(O)O", "product": "N[CH]CCP(=O)(O)O + [H]", "bond_dissociation_enthalpy_kcal_per_mol": 93.3}
{"substituent": "acetamido", "molecule": "CC(=O)NCCCP(=O)(O)O", "product": "CC(=O)N[CH]CCP(=O)(O)O + [H]", "bond_dissociation_enthalpy_kcal_per_mol": 93.9}
{"substituent": "nitro", "molecule": "O=[N+]([O-])CCCP(=O)(O)O", "product": "O=[N+]([O-])[CH]CCP(=O)(O)O + [H]", "bond_dissociation_enthalpy_kcal_per_mol": 96.7}
{"substituent": "benzyl", "molecule": "O=P(O)(O)CCCCc1ccccc1", "product": "O=P(O)(O)CC[CH]Cc1ccccc1 + [H]", "bond_dissociation_enthalpy_kcal_per_mol": 99.0}
{"substituent": "methylsulfonyl", "molecule": "CS(=O)(=O)CCCP(=O)(O)O", "product": "CS(=O)(=O)[CH]CCP(=O)(O)O + [H]", "bond_dissociation_enthalpy_kcal_per_mol": 100.8}
{"substituent": "H", "molecule": "CCCP(=O)(O)O", "product": "[CH2]CCP(=O)(O)O + [H]", "bond_dissociation_enthalpy_kcal_per_mol": 102.1}

{"substituent": "bromo", "molecule": "O=C(CBr)CCO", "product": "O=[C]CBr + [CH2]CO", "bond_dissociation_enthalpy_kcal_per_mol": 85.5}
{"substituent": "isopropyl", "molecule": "CC(C)CC(=O)CCO", "product": "CC(C)C[C]=O + [CH2]CO", "bond_dissociation_enthalpy_kcal_per_mol": 86.1}
{"substituent": "4-cyanophenyl", "molecule": "N#Cc1ccc(CC(=O)CCO)cc1", "product": "N#Cc1ccc(C[C]=O)cc1 + [CH2]CO", "bond_dissociation_enthalpy_kcal_per_mol": 86.9}
{"substituent": "4-pyridyl", "molecule": "O=C(CCO)Cc1ccncc1", "product": "O=[C]Cc1ccncc1 + [CH2]CO", "bond_dissociation_enthalpy_kcal_per_mol": 86.9}
{"substituent": "2-thienyl", "molecule": "O=C(CCO)Cc1cccs1", "product": "O=[C]Cc1cccs1 + [CH2]CO", "bond_dissociation_enthalpy_kcal_per_mol": 87.1}
{"substituent": "nitro", "molecule": "O=C(CCO)C[N+](=O)[O-]", "product": "O=[C]C[N+](=O)[O-] + [CH2]CO", "bond_dissociation_enthalpy_kcal_per_mol": 87.9}
{"substituent": "acetoxy", "molecule": "CC(=O)OCC(=O)CCO", "product": "CC(=O)OC[C]=O + [CH2]CO", "bond_dissociation_enthalpy_kcal_per_mol": 88.3}
{"substituent": "methylsulfonyl", "molecule": "CS(=O)(=O)CC(=O)CCO", "product": "CS(=O)(=O)C[C]=O + [CH2]CO", "bond_dissociation_enthalpy_kcal_per_mol": 89.5}